Reaction energies (calculated, isolated molecules, 298.15 K, ±4 kJ/mol)

| reaction | ΔH (kJ/mol) | Gibbs energy of reaction (kJ/mol) |
| --- | --- | --- |
| CC#Cc1cc(=O)c2ccccc2o1 + O[N+](=O)[O-] -> CC#Cc1cc(=O)c2ccc([N+](=O)[O-])cc2o1 + O | -119 | -113 |
| CC#Cc1cc(=O)c2ccccc2o1 + ClCl -> CC#Cc1cc(=O)c2cc(Cl)ccc2o1 + Cl | -119 | -116 |
| CC#Cc1cc(=O)c2ccccc2o1 + ClCl -> CC#Cc1oc2ccccc2c(=O)c1Cl + Cl | -107 | -105 |
| CC#Cc1cc(=O)c2ccccc2o1 + [H][H] -> CC=Cc1cc(=O)c2ccccc2o1 | -183 | -142 |
| CC#Cc1cc(=O)c2ccccc2o1 + O[N+](=O)[O-] -> CC#Cc1oc2ccccc2c(=O)c1[N+](=O)[O-] + O | -87 | -82 |
| CC#Cc1cc(=O)c2ccccc2o1 + C -> C#Cc1cc(=O)c2ccccc2o1 + CC | 36 | 37 |
| CC#Cc1cc(=O)c2ccccc2o1 + ClCl -> O=c1cc(C#CCCl)oc2ccccc12 + Cl | -95 | -90 |